Computed bonds broken and formed (gas phase, 298.15 K, bond dissociation enthalpies in kcal/mol, machine-learned potential, ±0.5 kcal/mol):

C#CCC(O)CC=C + chloromethane (CCl) -> propene (C=CC) + C#CCC(O)CCl; broken C-C in C#CCC(O)CC=C 102.0, C-Cl in chloromethane (CCl) 83.6; formed C-C in propene (C=CC) 101.1, C-Cl in C#CCC(O)CCl 85.9; ΔH 185.6 - 187.0 = -1.4 kcal/mol

OCc1ccc(O)o1 + chlorine (ClCl) -> hydrogen chloride (Cl) + OCc1oc(O)cc1Cl; broken H-C in OCc1ccc(O)o1 119.7, Cl-Cl in chlorine (ClCl) 57.8; formed H-Cl in hydrogen chloride (Cl) 103.0, C-Cl in OCc1oc(O)cc1Cl 101.8; ΔH 177.5 - 204.8 = -27.3 kcal/mol